Reaction energies, calculated (gas phase, 298.15 K, from a machine-learned potential, ±0.03 eV):

reaction: ΔH (eV); ΔG (eV); log10 K
CN(C)CC=CC[N+](=O)[O-] + C -> C=CCN(C)C + CC[N+](=O)[O-]: 0.167; 0.069; -1.2